Proton affinities of CC(=O)NCC(C)(C)C (computed, isolated molecules, 298.15 K, ±0.02 eV)

ion formed            atom  proton affinity (eV)
CC(=[OH+])NCC(C)(C)C  O     9.400